Calculated conformers (isolated molecules, atoms numbered as in the SMILES, hydrogens last, from a machine-learned potential, ±0.1 kcal/mol)

NS(=O)(=O)COc1nc2c(o1)CS2

conformer: shape, ΔE (kcal/mol)
1: H14-N1-S2-O3 -34°; N1-S2-C5-O6 100°; S2-C5-O6-C7 -72°; C5-O6-C7-N8 0°; hydrogen bond N1-H···N8 2.17 Å, 0.00
2: H14-N1-S2-O3 1°; N1-S2-C5-O6 64°; S2-C5-O6-C7 96°; C5-O6-C7-N8 16°, 1.21
3: H14-N1-S2-O3 -7°; N1-S2-C5-O6 -62°; S2-C5-O6-C7 177°; C5-O6-C7-N8 -2°, 1.80
4: H14-N1-S2-O3 -176°; N1-S2-C5-O6 55°; S2-C5-O6-C7 179°; C5-O6-C7-N8 2°, 2.06
5: H14-N1-S2-O3 47°; N1-S2-C5-O6 39°; S2-C5-O6-C7 57°; C5-O6-C7-N8 -117°, 2.67

NS(=O)(=O)COc1nn[nH]n1

1: H12-N1-S2-O3 -165°; N1-S2-C5-O6 102°; S2-C5-O6-C7 -73°; C5-O6-C7-N8 5°; hydrogen bond N1-H···N8 2.19 Å, 0.00
2: H12-N1-S2-O3 -2°; N1-S2-C5-O6 -64°; S2-C5-O6-C7 -89°; C5-O6-C7-N8 -22°, 0.13
3: H12-N1-S2-O3 171°; N1-S2-C5-O6 55°; S2-C5-O6-C7 -96°; C5-O6-C7-N8 8°, 0.27
4: H12-N1-S2-O3 36°; N1-S2-C5-O6 113°; S2-C5-O6-C7 -72°; C5-O6-C7-N8 3°, 0.71
5: H12-N1-S2-O3 5°; N1-S2-C5-O6 61°; S2-C5-O6-C7 179°; C5-O6-C7-N8 -2°, 1.23

NS(=O)(=O)C[P@](CC(F)(F)F)c1conn1

1: H17-N1-S2-O3 125°; N1-S2-C5-P6 -66°; S2-C5-P6-C7 -88°; C5-P6-C7-C8 176°; P6-C7-C8-F9 -62°, 0.00
2: H17-N1-S2-O3 3°; N1-S2-C5-P6 70°; S2-C5-P6-C7 -171°; C5-P6-C7-C8 87°; P6-C7-C8-F9 -179°, 0.51
3: H17-N1-S2-O3 -129°; N1-S2-C5-P6 176°; S2-C5-P6-C7 -86°; C5-P6-C7-C8 178°; P6-C7-C8-F9 178°, 0.84
4: H17-N1-S2-O3 -116°; N1-S2-C5-P6 72°; S2-C5-P6-C7 49°; C5-P6-C7-C8 164°; P6-C7-C8-F9 -64°, 1.03
5: H17-N1-S2-O3 0°; N1-S2-C5-P6 -173°; S2-C5-P6-C7 -178°; C5-P6-C7-C8 87°; P6-C7-C8-F9 61°, 1.19

NS(=O)(=O)CS(=O)(=O)[C@H](/C=N/O)C(=O)Nc1nnno1

1: H21-N1-S2-O3 161°; N1-S2-C5-S6 69°; S2-C5-S6-O7 -168°; C5-S6-C9-C10 -156°; S6-C9-C10-N11 -102°; hydrogen bond N15-H···N11 1.89 Å, 0.00
2: H21-N1-S2-O3 -140°; N1-S2-C5-S6 -167°; S2-C5-S6-O7 -40°; C5-S6-C9-C10 -159°; S6-C9-C10-N11 -103°; hydrogen bond N15-H···N11 1.88 Å, 2.43
3: H21-N1-S2-O3 -175°; N1-S2-C5-S6 67°; S2-C5-S6-O7 -44°; C5-S6-C9-C10 -90°; S6-C9-C10-N11 105°; hydrogen bond N1-H···O7 2.25 Å, 3.27
4: H21-N1-S2-O3 -5°; N1-S2-C5-S6 -88°; S2-C5-S6-O7 -63°; C5-S6-C9-C10 58°; S6-C9-C10-N11 105°; hydrogen bond N1-H···O14 2.07 Å; hydrogen bond N15-H···O7 2.03 Å, 3.68
5: H21-N1-S2-O3 8°; N1-S2-C5-S6 55°; S2-C5-S6-O7 -1°; C5-S6-C9-C10 -173°; S6-C9-C10-N11 -94°; hydrogen bond N15-H···N11 1.94 Å, 4.18